Calculated positions (Å) and forces (eV/Å, ±0.009), one bond to hydrogen stretched or pressed. Atoms in the order of the SMILES, hydrogens last

| molecule | bond | relaxed length (Å) | length (Å) | force on H, away from its neighbour (eV/Å) | energy above the relaxed shape (eV) |
| --- | --- | --- | --- | --- | --- |
| COC[C@@H](O)[C@H](O)C(=O)O | O5–H17 | 0.963 | 1.156 | -5.069 | 0.608 |

# COC[C@@H](O)[C@H](O)C(=O)O

| atom | x (Å) | y (Å) | z (Å) | Fx (eV/Å) | Fy (eV/Å) | Fz (eV/Å) |
| --- | --- | --- | --- | --- | --- | --- |
| C1 | 0.034 | -0.023 | 3.033 | 0.033 | -0.002 | 0.056 |
| O2 | 0.715 | -0.296 | 1.825 | 0.012 | -0.015 | 0.000 |
| C3 | 0.099 | 0.333 | 0.720 | -0.045 | 0.040 | -0.025 |
| C4 | 0.879 | -0.107 | -0.497 | 0.073 | -0.186 | 0.199 |
| O5 | 0.930 | -1.533 | -0.557 | 0.822 | -1.674 | 4.410 |
| C6 | 0.263 | 0.369 | -1.808 | -0.036 | -0.044 | -0.011 |
| O7 | 0.342 | 1.764 | -1.874 | -0.012 | 0.023 | -0.001 |
| C8 | -1.189 | -0.072 | -1.979 | 0.042 | -0.069 | 0.010 |
| O9 | -2.040 | 0.718 | -2.293 | -0.045 | 0.039 | -0.015 |
| O10 | -1.445 | -1.364 | -1.790 | -0.038 | 0.066 | -0.035 |
| H11 | -0.995 | -0.388 | 2.993 | -0.012 | -0.001 | -0.006 |
| H12 | 0.022 | 1.051 | 3.237 | -0.001 | -0.019 | -0.007 |
| H13 | 0.569 | -0.534 | 3.828 | -0.016 | 0.008 | -0.018 |
| H14 | 0.130 | 1.422 | 0.814 | 0.015 | -0.014 | 0.023 |
| H15 | -0.949 | 0.014 | 0.645 | 0.021 | 0.002 | 0.004 |
| H16 | 1.892 | 0.295 | -0.437 | 0.000 | 0.026 | 0.009 |
| H17 | 1.120 | -1.892 | 0.525 | -0.893 | 1.856 | -4.642 |
| H18 | 0.832 | -0.096 | -2.621 | 0.002 | 0.000 | -0.009 |
| H19 | -0.533 | 2.058 | -2.166 | 0.012 | -0.008 | 0.001 |
| H20 | -0.644 | -1.779 | -1.418 | 0.062 | -0.032 | 0.056 |